Computed effects of one substituent (isolated molecules, 298.15 K, machine-learned potential, ±0.5 kcal/mol):

**Bond dissociation enthalpy**

| substituent | molecule | product | bond dissociation enthalpy (kcal/mol) |
| --- | --- | --- | --- |
| cyclopropyl | COCCCCCC1CC1 | [CH2]CCOC + [CH2]CC1CC1 | 89.1 |
| nitro | COCCCCC[N+](=O)[O-] | [CH2]CCOC + [CH2]C[N+](=O)[O-] | 91.4 |
| methoxy | COCCCCCOC | [CH2]COC + [CH2]CCOC | 90.0 |
| isopropyl | COCCCCCC(C)C | [CH2]CCOC + [CH2]CC(C)C | 88.5 |
| methylthio | COCCCCCSC | [CH2]CCOC + [CH2]CSC | 88.3 |
| methyl | CCCCCCOC | [CH2]CC + [CH2]CCOC | 88.4 |
| bromo | COCCCCCBr | [CH2]CCOC + [CH2]CBr | 87.3 |
| methoxycarbonyl | COCCCCCC(=O)OC | [CH2]CCOC + [CH2]CC(=O)OC | 89.1 |
| tert-butyl | COCCCCCC(C)(C)C | [CH2]CCOC + [CH2]CC(C)(C)C | 88.4 |
| methylsulfonyl | COCCCCCS(C)(=O)=O | [CH2]CCOC + [CH2]CS(C)(=O)=O | 88.8 |
| hydroxymethyl | COCCCCCCO | [CH2]CCOC + [CH2]CCO | 89.3 |
| amino | COCCCCCN | [CH2]CCOC + [CH2]CN | 89.0 |

| substituent | molecule | product | bond dissociation enthalpy (kcal/mol) |
| --- | --- | --- | --- |
| amino | COCCCCCN | COCCCC[CH]N + [H] | 91.9 |
| phenyl | COCCCCCc1ccccc1 | COCCCC[CH]c1ccccc1 + [H] | 88.8 |
| acetyl | COCCCCCC(C)=O | COCCCC[CH]C(C)=O + [H] | 90.9 |
| hydroxy | COCCCCCO | COCCCC[CH]O + [H] | 92.9 |
| aminomethyl | COCCCCCCN | COCCCC[CH]CN + [H] | 99.3 |
| carboxy | COCCCCCC(=O)O | COCCCC[CH]C(=O)O + [H] | 93.9 |
| nitro | COCCCCC[N+](=O)[O-] | COCCCC[CH][N+](=O)[O-] + [H] | 96.9 |
| cyano | COCCCCCC#N | COCCCC[CH]C#N + [H] | 93.1 |
| methoxy | COCCCCCOC | CO[CH]CCCCOC + [H] | 95.2 |
| H | CCCCCOC | [CH2]CCCCOC + [H] | 101.4 |
| ethyl | CCCCCCCOC | CC[CH]CCCCOC + [H] | 99.0 |
| methylsulfonyl | COCCCCCS(C)(=O)=O | COCCCC[CH]S(C)(=O)=O + [H] | 99.3 |

**Deprotonation enthalpy**

| substituent | molecule | product | deprotonation enthalpy (kcal/mol) |
| --- | --- | --- | --- |
| methoxy | COCC(=O)CCc1ccccc1 | CO[CH-]C(=O)CCc1ccccc1 | 359.8 |
| dimethylamino | CN(C)CC(=O)CCc1ccccc1 | CN(C)[CH-]C(=O)CCc1ccccc1 | 360.4 |
| ethyl | CCCC(=O)CCc1ccccc1 | CC[CH-]C(=O)CCc1ccccc1 | 361.3 |
| acetyl | CC(=O)CC(=O)CCc1ccccc1 | CC(=O)[CH-]C(=O)CCc1ccccc1 | 337.9 |
| hydroxymethyl | O=C(CCO)CCc1ccccc1 | O=C([CH-]CO)CCc1ccccc1 | 353.3 |
| isopropyl | CC(C)CC(=O)CCc1ccccc1 | CC(C)[CH-]C(=O)CCc1ccccc1 | 360.4 |
| methylthio | CSCC(=O)CCc1ccccc1 | CS[CH-]C(=O)CCc1ccccc1 | 353.4 |
| ethynyl | C#CCC(=O)CCc1ccccc1 | C#C[CH-]C(=O)CCc1ccccc1 | 345.5 |
| phenyl | O=C(CCc1ccccc1)Cc1ccccc1 | O=C([CH-]c1ccccc1)CCc1ccccc1 | 347.6 |
| mercapto | O=C(CS)CCc1ccccc1 | O=C([CH-]S)CCc1ccccc1 | 352.7 |
| cyano | N#CCC(=O)CCc1ccccc1 | N#C[CH-]C(=O)CCc1ccccc1 | 334.1 |
| carbamoyl | NC(=O)CC(=O)CCc1ccccc1 | NC(=O)[CH-]C(=O)CCc1ccccc1 | 337.7 |